## Isomers of C13H24BN3O4S3, calculated (isolated molecules, 298.15 K, from a machine-learned potential, ±0.015 eV)

isomer                                                          enthalpy above the lowest of these (eV)
CC(C)(C)[C@@H]1SCC[C@@](C)(B(O)O)[C@@]1(Sc1c[nH]cn1)S(N)(=O)=O  0.000
CC(C)(C)[C@@H]1SCC[C@](C)(B(O)O)[C@@]1(Sc1c[nH]cn1)S(N)(=O)=O   0.103
CC(C)(C)[C@@H]1SCC[C@](C)(B(O)O)[C@]1(Sc1c[nH]cn1)S(N)(=O)=O    0.210